Computed bond strengths (isolated molecules, 298.15 K, some bonds left out, from a machine-learned potential, ±3 kJ/mol)

**CCc1nc(C(C)=O)c[nH]1**

bond: radicals formed | bond dissociation enthalpy (kJ/mol)
C-C: [CH3] (methyl radical) + [CH2]c1nc(C(C)=O)c[nH]1 | 326.2
C-C: [CH2]C (ethyl radical) + CC(=O)c1c[nH][c]n1 | 456.1
C-C: CCc1n[c]c[nH]1 + C[C]=O (acetyl radical) | 442.1
C-C: CCc1nc([C]=O)c[nH]1 + [CH3] (methyl radical) | 365.1
C-H: [CH2]Cc1nc(C(C)=O)c[nH]1 + [H] (hydrogen atom) | 423.4
C-H: C[CH]c1nc(C(C)=O)c[nH]1 + [H] (hydrogen atom) | 363.9
C-H: [CH2]C(=O)c1c[nH]c(CC)n1 + [H] (hydrogen atom) | 400.8
C-H: CCc1nc(C(C)=O)[c][nH]1 + [H] (hydrogen atom) | 508.0
N-H: CCC1=NC(C(C)=O)=C[N]1 + [H] (hydrogen atom) | 396.2

**C#Cc1cccc(NC(=O)CCO)c1**

C-C: [C]#C + O=C(CCO)Nc1c[c]ccc1 | 584.1
C-N: C#Cc1c[c]ccc1 + [NH]C(=O)CCO | 464.7
C-N: C#Cc1cccc([NH])c1 + O=[C]CCO | 356.8
C-C: C#Cc1cccc(N[C]=O)c1 + [CH2]CO | 378.0
C-C: C#Cc1cccc(NC([CH2])=O)c1 + [CH2]O | 357.1
C-O: C#Cc1cccc(NC(=O)C[CH2])c1 + [OH] (hydroxyl radical) | 405.6
C-H: [C]#Cc1cccc(NC(=O)CCO)c1 + [H] (hydrogen atom) | 547.4
C-H: C#Cc1[c]ccc(NC(=O)CCO)c1 + [H] (hydrogen atom) | 480.2
C-H: C#Cc1c[c]cc(NC(=O)CCO)c1 + [H] (hydrogen atom) | 472.7
C-H: C#Cc1cc[c]c(NC(=O)CCO)c1 + [H] (hydrogen atom) | 475.3
N-H: C#Cc1cccc([N]C(=O)CCO)c1 + [H] (hydrogen atom) | 406.5
C-H: C#Cc1cccc(NC(=O)[CH]CO)c1 + [H] (hydrogen atom) | 400.4
C-H: C#Cc1cccc(NC(=O)C[CH]O)c1 + [H] (hydrogen atom) | 394.4
O-H: C#Cc1cccc(NC(=O)CC[O])c1 + [H] (hydrogen atom) | 446.2
C-H: C#Cc1[c]c(NC(=O)CCO)ccc1 + [H] (hydrogen atom) | 478.4

**CN(C)COc1oncc1C(F)(Cl)n1cnnn1**

C-N: [CH3] (methyl radical) + C[N]COc1oncc1C(F)(Cl)n1cnnn1 | 352.8
C-N: C[N]C + [CH2]Oc1oncc1C(F)(Cl)n1cnnn1 | 369.9
C-O: [CH2]N(C)C + [O]c1oncc1C(F)(Cl)n1cnnn1 | 252.0
C-O: CN(C)C[O] + FC(Cl)(c1[c]onc1)n1cnnn1 | 482.2
C-C: CN(C)COc1[c]cno1 + F[C](Cl)n1cnnn1 | 472.9
C-F: CN(C)COc1oncc1[C](Cl)n1cnnn1 + [F] (fluorine atom) | 419.6
C-Cl: CN(C)COc1oncc1[C](F)n1cnnn1 + [Cl] (chlorine atom) | 306.6
C-N: CN(C)COc1oncc1[C](F)Cl + C1=NN=N[N]1 | 375.5
C-H: [CH2]N(C)COc1oncc1C(F)(Cl)n1cnnn1 + [H] (hydrogen atom) | 396.1
C-H: CN(C)[CH]Oc1oncc1C(F)(Cl)n1cnnn1 + [H] (hydrogen atom) | 415.7
C-H: CN(C)COc1on[c]c1C(F)(Cl)n1cnnn1 + [H] (hydrogen atom) | 489.1
C-H: CN(C)COc1oncc1C(F)(Cl)n1[c]nnn1 + [H] (hydrogen atom) | 506.4

**O=CN(C1CCCOC1)S(=O)(=O)c1c(C(=O)O)cccc1[N+](=O)[O-]**

C-N: [CH]=O (formyl radical) + O=C(O)c1cccc([N+](=O)[O-])c1S(=O)(=O)[N]C1CCCOC1 | 376.1
C-N: O=C[N]S(=O)(=O)c1c(C(=O)O)cccc1[N+](=O)[O-] + [CH]1CCCOC1 | 413.7
N-S: O=C[N]C1CCCOC1 + O=C(O)c1cccc([N+](=O)[O-])c1[S](=O)=O | 308.9
C-S: O=CN(C1CCCOC1)[S](=O)=O + O=C(O)c1[c]c([N+](=O)[O-])ccc1 | 307.7
C-C: O=CN(C1CCCOC1)S(=O)(=O)c1[c]cccc1[N+](=O)[O-] + O=[C]O | 416.9
C-O: O=[C]c1cccc([N+](=O)[O-])c1S(=O)(=O)N(C=O)C1CCCOC1 + [OH] (hydroxyl radical) | 450.1
C-H: O=[C]N(C1CCCOC1)S(=O)(=O)c1c(C(=O)O)cccc1[N+](=O)[O-] + [H] (hydrogen atom) | 402.1
C-H: O=CN(C1[CH]CCOC1)S(=O)(=O)c1c(C(=O)O)cccc1[N+](=O)[O-] + [H] (hydrogen atom) | 418.8
C-H: O=CN(C1C[CH]COC1)S(=O)(=O)c1c(C(=O)O)cccc1[N+](=O)[O-] + [H] (hydrogen atom) | 422.3
C-H: O=CN(C1CC[CH]OC1)S(=O)(=O)c1c(C(=O)O)cccc1[N+](=O)[O-] + [H] (hydrogen atom) | 405.6
C-H: O=CN(C1[CH]OCCC1)S(=O)(=O)c1c(C(=O)O)cccc1[N+](=O)[O-] + [H] (hydrogen atom) | 409.1
O-H: [O]C(=O)c1cccc([N+](=O)[O-])c1S(=O)(=O)N(C=O)C1CCCOC1 + [H] (hydrogen atom) | 466.3
C-H: O=CN(C1CCCOC1)S(=O)(=O)c1c(C(=O)O)[c]ccc1[N+](=O)[O-] + [H] (hydrogen atom) | 481.8
C-H: O=CN(C1CCCOC1)S(=O)(=O)c1c(C(=O)O)c[c]cc1[N+](=O)[O-] + [H] (hydrogen atom) | 478.6
C-H: O=CN(C1CCCOC1)S(=O)(=O)c1c([N+](=O)[O-])[c]ccc1C(=O)O + [H] (hydrogen atom) | 484.5

**COC(=O)CNS(=O)(=O)c1cccc(C(C)C)c1**

C-O: C[O] (methoxy radical) + CC(C)c1cccc(S(=O)(=O)NC[C]=O)c1 | 426.5
C-C: CO[C]=O + [CH2]NS(=O)(=O)c1cccc(C(C)C)c1 | 375.2
C-N: [CH2]C(=O)OC + CC(C)c1cccc(S([NH])(=O)=O)c1 | 371.3
N-S: COC(=O)C[NH] + CC(C)c1cccc([S](=O)=O)c1 | 314.0
C-S: COC(=O)CN[S](=O)=O + CC(C)c1c[c]ccc1 | 363.2
C-C: COC(=O)CNS(=O)(=O)c1c[c]ccc1 + C[CH]C (isopropyl radical) | 427.6
C-C: C[CH]c1cccc(S(=O)(=O)NCC(=O)OC)c1 + [CH3] (methyl radical) | 323.3
C-H: COC(=O)[CH]NS(=O)(=O)c1cccc(C(C)C)c1 + [H] (hydrogen atom) | 362.3
N-H: COC(=O)C[N]S(=O)(=O)c1cccc(C(C)C)c1 + [H] (hydrogen atom) | 445.8
C-H: COC(=O)CNS(=O)(=O)c1[c]ccc(C(C)C)c1 + [H] (hydrogen atom) | 480.3
C-H: COC(=O)CNS(=O)(=O)c1c[c]cc(C(C)C)c1 + [H] (hydrogen atom) | 472.2
C-H: COC(=O)CNS(=O)(=O)c1cc[c]c(C(C)C)c1 + [H] (hydrogen atom) | 469.5
C-H: COC(=O)CNS(=O)(=O)c1cccc([C](C)C)c1 + [H] (hydrogen atom) | 364.5
C-H: [CH2]C(C)c1cccc(S(=O)(=O)NCC(=O)OC)c1 + [H] (hydrogen atom) | 425.6
C-H: COC(=O)CNS(=O)(=O)c1[c]c(C(C)C)ccc1 + [H] (hydrogen atom) | 476.1

**O=Cc1cc2ccc(O)cc2o1**

C-C: [CH]=O (formyl radical) + Oc1ccc2c[c]oc2c1 | 443.4
C-O: O=Cc1cc2cc[c]cc2o1 + [OH] (hydroxyl radical) | 466.6
C-H: O=[C]c1cc2ccc(O)cc2o1 + [H] (hydrogen atom) | 381.1
C-H: O=Cc1[c]c2ccc(O)cc2o1 + [H] (hydrogen atom) | 504.5
C-H: O=Cc1cc2[c]cc(O)cc2o1 + [H] (hydrogen atom) | 476.7
C-H: O=Cc1cc2c[c]c(O)cc2o1 + [H] (hydrogen atom) | 476.6
O-H: [O]c1ccc2cc(C=O)oc2c1 + [H] (hydrogen atom) | 354.9
C-H: O=Cc1cc2ccc(O)[c]c2o1 + [H] (hydrogen atom) | 486.2